Reaction enthalpies from bond strengths (computed, gas phase, 298.15 K, bond dissociation enthalpies in kJ/mol, ±2 kJ/mol)

CC(CC(N)=O)CC(F)(F)F + hydrogen fluoride, F -> CC(CF)CC(F)(F)F + formamide, NC=O: ΔH 71.1 kJ/mol
  broken: C-C in CC(CC(N)=O)CC(F)(F)F 368.1, F-H in hydrogen fluoride, F 570.3
  formed: C-F in CC(CF)CC(F)(F)F 474.7, C-H in formamide, NC=O 392.6